## Enthalpies of isomers (calculated, isolated molecules, 298.15 K, ±1 kJ/mol)

### C6H6F2N2

isomer,relative enthalpy (kJ/mol)
NCc1cc(F)nc(F)c1,6
Nc1cccnc1C(F)F,0

### C12H24N2OS

isomer,relative enthalpy (kJ/mol)
C[C@]1(O[C@@H]2CCNCCCN2)CCCSC1,7
C[C@]1(O[C@H]2CCNCCCN2)CCCSC1,0

### C11H22N2

isomer,relative enthalpy (kJ/mol)
CN(C)CN[C@H]1CC[C@H]2CCC[C@H]21,5
CN(C)CN[C@H]1CC[C@@H]2CCC[C@H]21,41
CN(C)CN[C@H]1CC[C@@H]2CCC[C@@H]21,0
CN(C)CN[C@H]1CC[C@H]2CCC[C@@H]21,38

### C10H17NO3

isomer,relative enthalpy (kJ/mol)
COC(=O)[C@H]1CCC(=O)[C@H](N(C)C)C1,0
COC(=O)[C@H]1CCC(=O)[C@@H](N(C)C)C1,7